Bonds broken and formed (calculated, isolated molecules, 298.15 K, bond dissociation enthalpies in kJ/mol, ±1.9 kJ/mol)

C#CCC(C)CF + N → CC(CN)CF + C#C
Broken: C-C in C#CCC(C)CF 526.8, N-H in N 448.6
Formed: C-N in CC(CN)CF 359.0, C-H in C#C 557.2
ΔH = 975.4 - 916.2 = 59.2 kJ/mol